Conformers (calculated, gas phase, atoms numbered as in the SMILES, hydrogens last, ±0.004 eV)

CCCO/C=C(\NC(=O)c1cnnc2cc[nH]c12)c1nnon1

| conformer | shape | relative energy (eV) |
| --- | --- | --- |
| 1 | C1-C2-C3-O4 -63°; C2-C3-O4-C5 -178°; C3-O4-C5-C6 -174°; C5-C6-N7-C8 126°; C6-N7-C8-O9 4°; hydrogen bond N17-H···O9 2.22 Å | 0.000 |
| 2 | C1-C2-C3-O4 179°; C2-C3-O4-C5 -175°; C3-O4-C5-C6 -165°; C5-C6-N7-C8 56°; C6-N7-C8-O9 -2°; hydrogen bond N17-H···O9 2.23 Å | 0.003 |
| 3 | C1-C2-C3-O4 62°; C2-C3-O4-C5 177°; C3-O4-C5-C6 178°; C5-C6-N7-C8 125°; C6-N7-C8-O9 4°; hydrogen bond N17-H···O9 2.22 Å | 0.003 |
| 4 | C1-C2-C3-O4 177°; C2-C3-O4-C5 78°; C3-O4-C5-C6 -168°; C5-C6-N7-C8 -140°; C6-N7-C8-O9 -2°; hydrogen bond N17-H···O9 2.22 Å | 0.019 |
| 5 | C1-C2-C3-O4 -64°; C2-C3-O4-C5 96°; C3-O4-C5-C6 -170°; C5-C6-N7-C8 140°; C6-N7-C8-O9 2°; hydrogen bond N17-H···O9 2.21 Å | 0.025 |

CSCOS(=O)(=O)O

| conformer | shape | relative energy (eV) |
| --- | --- | --- |
| 1 | C1-S2-C3-O4 64°; S2-C3-O4-S5 70°; C3-O4-S5-O6 165°; O4-S5-O8-H14 64° | 0.000 |
| 2 | C1-S2-C3-O4 -71°; S2-C3-O4-S5 -178°; C3-O4-S5-O6 -39°; O4-S5-O8-H14 82° | 0.120 |
| 3 | C1-S2-C3-O4 -71°; S2-C3-O4-S5 173°; C3-O4-S5-O6 39°; O4-S5-O8-H14 -86° | 0.138 |
| 4 | C1-S2-C3-O4 -72°; S2-C3-O4-S5 171°; C3-O4-S5-O6 65°; O4-S5-O8-H14 -84° | 0.175 |
| 5 | C1-S2-C3-O4 -73°; S2-C3-O4-S5 165°; C3-O4-S5-O6 -75°; O4-S5-O8-H14 90° | 0.189 |

CSNC(=O)NOC(C)=O

| conformer | shape | relative energy (eV) |
| --- | --- | --- |
| 1 | C1-S2-N3-C4 87°; S2-N3-C4-O5 176°; N3-C4-N6-O7 167°; C4-N6-O7-C8 -72°; N6-O7-C8-C9 172° | 0.000 |
| 2 | C1-S2-N3-C4 73°; S2-N3-C4-O5 0°; N3-C4-N6-O7 -24°; C4-N6-O7-C8 -109°; N6-O7-C8-C9 179° | 0.052 |
| 3 | C1-S2-N3-C4 73°; S2-N3-C4-O5 -169°; N3-C4-N6-O7 164°; C4-N6-O7-C8 91°; N6-O7-C8-C9 -174° | 0.070 |
| 4 | C1-S2-N3-C4 72°; S2-N3-C4-O5 -3°; N3-C4-N6-O7 -179°; C4-N6-O7-C8 80°; N6-O7-C8-C9 -171° | 0.087 |

COC[C@@H](CCC=O)C1CC1

| conformer | shape | relative energy (eV) |
| --- | --- | --- |
| 1 | C1-O2-C3-C4 -175°; O2-C3-C4-C5 72°; C3-C4-C5-C6 -57°; C4-C5-C6-C7 80°; C5-C6-C7-O8 25° | 0.000 |
| 2 | C1-O2-C3-C4 -179°; O2-C3-C4-C5 -63°; C3-C4-C5-C6 -179°; C4-C5-C6-C7 67°; C5-C6-C7-O8 5° | 0.042 |
| 3 | C1-O2-C3-C4 66°; O2-C3-C4-C5 53°; C3-C4-C5-C6 -176°; C4-C5-C6-C7 68°; C5-C6-C7-O8 3° | 0.060 |
| 4 | C1-O2-C3-C4 -178°; O2-C3-C4-C5 63°; C3-C4-C5-C6 -172°; C4-C5-C6-C7 -179°; C5-C6-C7-O8 3° | 0.067 |
| 5 | C1-O2-C3-C4 -177°; O2-C3-C4-C5 -60°; C3-C4-C5-C6 -171°; C4-C5-C6-C7 65°; C5-C6-C7-O8 -119° | 0.070 |

C[Si](C)(C)c1ccc2c(N)cccc2c1

| conformer | shape | relative energy (eV) |
| --- | --- | --- |
| 1 | C1-Si2-C5-C6 179°; C8-C9-N10-H27 -38° | 0.000 |
| 2 | C1-Si2-C5-C6 1°; C8-C9-N10-H27 -165° | 0.017 |

O=C(N[C@@H]1CCCCCN1)N[C@@H]1OCS[C@H]1C(F)(F)F

| conformer | shape | relative energy (eV) |
| --- | --- | --- |
| 1 | O1-C2-N3-C4 -158°; C2-N3-C4-C5 56°; O1-C2-N11-C12 -12°; C2-N11-C12-O13 -87°; S15-C16-C17-F18 -62°; hydrogen bond N11-H···N10 2.04 Å | 0.000 |
| 2 | O1-C2-N3-C4 155°; C2-N3-C4-C5 -160°; O1-C2-N11-C12 10°; C2-N11-C12-O13 67°; S15-C16-C17-F18 -62°; hydrogen bond N11-H···N10 2.02 Å | 0.060 |
| 3 | O1-C2-N3-C4 12°; C2-N3-C4-C5 -78°; O1-C2-N11-C12 -17°; C2-N11-C12-O13 -168°; S15-C16-C17-F18 -178° | 0.107 |
| 4 | O1-C2-N3-C4 -11°; C2-N3-C4-C5 -78°; O1-C2-N11-C12 -13°; C2-N11-C12-O13 -168°; S15-C16-C17-F18 -178° | 0.121 |
| 5 | O1-C2-N3-C4 -10°; C2-N3-C4-C5 -78°; O1-C2-N11-C12 -13°; C2-N11-C12-O13 -168°; S15-C16-C17-F18 61° | 0.127 |